# Electron affinities of radicals, computed (isolated molecules, 298.15 K, machine-learned potential, ±1.8 kJ/mol)

radical: anion | electron affinity (kJ/mol)
- [NH]CC1=CCC1: [NH-]CC1=CCC1 | 84